# Heats of reaction (computed, gas phase, 298.15 K, ±0.8 kcal/mol)

reaction: ΔH (kcal/mol)
CC(C)(C)c1ccc2cc(S)oc2c1 + nitric acid, O[N+](=O)[O-] ⇌ CC(C)(C)c1cc2oc(S)cc2cc1[N+](=O)[O-] + water, O: -23.1
CC(C)(C)c1ccc2cc(S)oc2c1 + chlorine, ClCl ⇌ CC(C)(C)c1cc(Cl)c2cc(S)oc2c1 + hydrogen chloride, Cl: -29.8
CC(C)(C)c1ccc2ccoc2c1 + methane, C ⇌ isobutane, CC(C)C + Cc1ccc2ccoc2c1: 3.2
CC(C)(C)c1ccc2ccoc2c1 + chlorine, ClCl ⇌ CC(C)(C)c1ccc2ccoc2c1Cl + hydrogen chloride, Cl: -24.1
CC(C)c1cc2ccc(Br)cc2o1 + chlorine, ClCl ⇌ CC(C)(Cl)c1cc2ccc(Br)cc2o1 + hydrogen chloride, Cl: -30.5
CC(C)c1cc2ccc(Br)cc2o1 + nitric acid, O[N+](=O)[O-] ⇌ CC(C)c1cc2c([N+](=O)[O-])cc(Br)cc2o1 + water, O: -29.6
CC(C)c1cc2ccc(C#N)cc2o1 + methane, C ⇌ ethane, CC + CCc1cc2ccc(C#N)cc2o1: 4.1
CC(C)c1cc2ccc(C#N)cc2o1 + chlorine, ClCl ⇌ CC(CCl)c1cc2ccc(C#N)cc2o1 + hydrogen chloride, Cl: -27.9
CC(C)c1cc2ccc(C(C)(C)C)cc2o1 + chlorine, ClCl ⇌ CC(C)c1cc2cc(Cl)c(C(C)(C)C)cc2o1 + hydrogen chloride, Cl: -25.6
CC(C)c1cc2ccc(C(C)(C)C)cc2o1 + methane, C ⇌ ethane, CC + CC(C)c1ccc2cc(C(C)C)oc2c1: 3.6
CC(C)c1cc2ccc(C3CC3)cc2o1 + nitric acid, O[N+](=O)[O-] ⇌ CC(C)c1cc2cc([N+](=O)[O-])c(C3CC3)cc2o1 + water, O: -28.5
CC(C)c1cc2ccc(C3CC3)cc2o1 + hydrogen, [H][H] ⇌ CC(C)c1ccc2cc(C(C)C)oc2c1: -37.0
CC(C)c1cc2ccc(C=O)cc2o1 + hydroxylamine, NO ⇌ CC(C)c1cc2ccc(C=NO)cc2o1 + water, O: -11.8
CC(C)c1cc2ccc(C=O)cc2o1 + hydrogen peroxide, OO ⇌ CC(C)c1cc2ccc(C(=O)O)cc2o1 + water, O: -86.9
CC(C)c1cc2ccc(CO)cc2o1 + methane, C ⇌ propane, CCC + Cc1cc2ccc(CO)cc2o1: 4.1
CC(C)c1cc2ccc(CO)cc2o1 + chlorine, ClCl ⇌ CC(CCl)c1cc2ccc(CO)cc2o1 + hydrogen chloride, Cl: -27.9